**Computed geometry (gas phase, Å, at the energy minimum)**

44
C14H21F8N
H -2.707 -0.028 1.245
F 2.265 1.206 -4.680
H -1.628 2.689 1.348
C -0.770 -0.195 -1.150
H -0.724 -1.229 -1.501
C 1.309 -1.063 2.013
C -0.554 0.738 -2.336
C 1.678 -0.187 -0.670
C -0.854 -1.982 1.127
C -0.833 0.197 2.270
C 1.066 1.422 -4.120
H -1.769 -0.018 -0.757
H -1.103 -0.465 3.101
H -1.699 -1.801 0.468
F -0.846 1.998 3.788
H 1.875 1.772 -1.536
H 0.905 -0.495 -3.322
F 1.017 2.723 -3.796
H -1.267 -2.265 2.097
C 0.286 0.043 -0.065
H -1.319 0.567 -3.092
N -2.037 1.900 0.863
H -2.766 1.000 2.658
C 0.002 -0.700 1.292
H 0.767 0.867 3.613
C 0.834 0.525 -2.932
F 0.560 2.161 2.129
H 1.934 -0.186 2.164
H -2.957 2.197 0.562
H 2.455 0.022 0.064
F 0.582 -3.825 1.544
H -0.648 1.772 -1.997
C -0.210 -3.252 0.627
F 0.150 1.226 -5.080
H 1.098 -1.511 2.986
F 0.531 -3.093 -0.477
C -2.172 0.763 1.772
H 0.235 1.106 0.166
H 1.800 -1.225 -0.981
F -1.159 -4.152 0.329
C 1.906 0.732 -1.868
H 1.894 -1.778 1.442
C -0.020 1.270 2.981
H 2.895 0.553 -2.289

Structure: C[C@](CC(F)(F)F)([C@@H]1CC[C@@H](C(F)(F)F)CC1)[C@H](CN)C(F)F

28
C11H12F3NO
H -1.911 -0.131 -0.587
C 0.574 -3.165 -1.994
F 1.310 -4.284 -2.003
H 0.454 3.950 -1.222
C 0.130 1.134 0.646
H 1.048 1.561 -1.251
C -0.581 1.672 1.720
H -1.483 3.423 2.560
C 0.031 -1.089 -0.628
C 0.461 -0.312 0.597
H -1.852 -1.568 -1.609
N 1.053 -0.971 1.521
H 0.382 -0.526 -1.497
F 1.019 -2.396 -3.000
C -0.556 3.842 0.669
C -1.499 -1.135 -0.677
H -0.823 4.889 0.679
C 0.159 3.314 -0.399
C 0.493 1.965 -0.414
H 1.875 -0.799 3.173
F -0.678 -3.526 -2.308
H -1.881 -1.737 0.148
C 0.679 -2.471 -0.664
H -0.861 1.035 2.546
H 1.741 -2.390 -0.444
O 1.400 -0.174 2.621
C -0.927 3.017 1.727
H 0.244 -3.128 0.088

Structure: C[C@H](CC(F)(F)F)/C(=N/O)c1ccccc1

31
C10H17F3O
C 2.352 -1.452 1.387
H -1.196 2.574 -0.565
C -1.305 0.412 -0.664
H 0.464 -2.147 2.145
H 2.793 0.609 0.888
C -2.285 0.231 0.494
C 1.171 0.272 -1.240
H 0.677 -0.395 2.237
C 2.975 -0.391 0.483
C -1.395 1.794 -1.304
H 0.758 -0.078 -2.190
H -2.094 0.966 1.278
F -4.057 -0.353 -0.960
H 3.232 -0.098 -1.640
C 2.470 -0.482 -0.960
H 2.335 -1.535 -1.209
H 1.389 1.334 -1.365
H 2.527 -2.433 0.940
H -0.676 1.900 -2.112
C 0.109 0.131 -0.149
C 0.862 -1.281 1.617
H 0.324 0.852 0.652
H 2.842 -1.453 2.364
C -3.741 0.350 0.137
H -2.385 1.973 -1.716
F -4.124 1.617 -0.090
H -1.524 -0.349 -1.419
H -2.151 -0.759 0.921
H 4.057 -0.531 0.491
F -4.515 -0.106 1.132
O 0.112 -1.173 0.418

Structure: C[C@H](CC(F)(F)F)[C@@H]1CCCCCO1